# Computed bond strengths of CN(C)c1cccc2ccc(C=O)cc12 (isolated molecules, 298.15 K, machine-learned potential, ±0.03 eV)

bond  radicals formed                                     bond dissociation enthalpy (eV)
C-N   methyl radical ([CH3]) + C[N]c1cccc2ccc(C=O)cc12    2.869
C-N   C[N]C + O=Cc1ccc2ccc[c]c2c1                         4.095
C-C   CN(C)c1cccc2cc[c]cc12 + formyl radical ([CH]=O)     4.341
C-H   [CH2]N(C)c1cccc2ccc(C=O)cc12 + hydrogen atom ([H])  4.024
C-H   CN(C)c1[c]ccc2ccc(C=O)cc12 + hydrogen atom ([H])    4.878
C-H   CN(C)c1c[c]cc2ccc(C=O)cc12 + hydrogen atom ([H])    4.870
C-H   CN(C)c1cc[c]c2ccc(C=O)cc12 + hydrogen atom ([H])    4.937
C-H   CN(C)c1cccc2[c]cc(C=O)cc12 + hydrogen atom ([H])    4.902
C-H   CN(C)c1cccc2c[c]c(C=O)cc12 + hydrogen atom ([H])    4.957
C-H   CN(C)c1cccc2ccc([C]=O)cc12 + hydrogen atom ([H])    3.947
C-H   CN(C)c1cccc2ccc(C=O)[c]c12 + hydrogen atom ([H])    4.895